## Geometry and vibrations, calculated (isolated molecules, Å, at the energy minimum)

### C[C@]1(N)CO[C@H](C#N)[C@@](F)(Sc2cncc(C#N)n2)C1, C12H12FN5OS

Vibrational wavenumbers, cm⁻¹: 15, 37, 56, 80, 103, 130, 133, 136, 164, 173, 220, 233, 237, 269, 293, 298, 308, 327, 367, 376, 410, 426, 428, 452, 456, 481, 492, 520, 530, 572, 583, 626, 642, 675, 756, 759, 821, 882, 895, 902, 909, 919, 942, 964, 966, 995, 1023, 1026, 1036, 1058, 1104, 1146, 1150, 1178, 1201, 1217, 1226, 1254, 1266, 1290, 1298, 1336, 1346, 1364, 1378, 1417, 1423, 1426, 1442, 1479, 1500, 1504, 1508, 1566, 1597, 1665, 2288, 2288, 3024, 3035, 3048, 3111, 3115, 3118, 3130, 3148, 3185, 3208, 3486, 3572
Zero-point energy: 148.9 kcal/mol
Entropy at 298.15 K (vibrations below 60 cm^-1 counted as 60): 576.5 J/(mol K)
Rotational constants (GHz): 0.589, 0.218, 0.178

32
C[C@]1(N)CO[C@H](C#N)[C@@](F)(Sc2cncc(C#N)n2)C1 C12H12FN5OS
C 0.466 -0.289 0.428
C 1.294 -1.441 -0.127
C -3.342 2.161 3.058
C -3.172 0.069 2.208
H -3.545 -0.945 2.147
H 1.010 -2.371 0.364
C 1.209 -1.606 -1.652
S -1.283 -0.793 0.480
C -2.193 2.523 2.369
H 3.276 -2.232 -1.811
H -0.050 -2.554 -2.947
N 3.138 1.880 0.032
H 1.266 -0.282 -3.359
N -1.294 4.949 2.594
H 2.324 -1.205 0.150
H -0.018 1.749 -0.127
C 1.446 -0.240 -2.287
C 2.059 1.502 -0.141
C -1.675 3.862 2.481
H -0.798 -1.434 -2.037
F 0.878 -0.036 1.718
H 2.469 0.107 -2.109
C -2.017 0.446 1.497
C 0.698 0.986 -0.412
N -1.530 1.674 1.572
N -0.095 -2.164 -2.014
C 2.286 -2.579 -2.102
H 2.111 -3.557 -1.657
O 0.517 0.718 -1.779
N -3.837 0.922 2.970
H 2.268 -2.690 -3.188
H -3.864 2.870 3.684

### C[C@]1(N)CO[C@@H](C#N)[C@](F)(Sc2cncc(C#N)n2)C1, C12H12FN5OS

Vibrational wavenumbers, cm⁻¹: 24, 35, 55, 71, 109, 119, 138, 155, 170, 183, 212, 235, 237, 269, 281, 287, 308, 320, 356, 375, 388, 406, 423, 455, 459, 467, 488, 499, 532, 576, 597, 623, 654, 674, 754, 794, 825, 867, 886, 904, 904, 924, 949, 960, 969, 992, 1018, 1030, 1046, 1077, 1101, 1139, 1144, 1155, 1199, 1233, 1238, 1246, 1272, 1291, 1321, 1347, 1350, 1366, 1392, 1416, 1419, 1424, 1441, 1462, 1495, 1500, 1506, 1565, 1600, 1667, 2287, 2308, 2998, 3034, 3040, 3071, 3108, 3115, 3128, 3131, 3180, 3211, 3495, 3584
Zero-point energy: 148.8 kcal/mol
Entropy at 298.15 K (vibrations below 60 cm^-1 counted as 60): 577.4 J/(mol K)
Rotational constants (GHz): 0.441, 0.252, 0.208

32
C[C@]1(N)CO[C@@H](C#N)[C@](F)(Sc2cncc(C#N)n2)C1 C12H12FN5OS
O 1.866 1.540 -0.778
H 0.618 0.759 3.543
C 0.796 -0.350 1.068
C 1.346 1.006 1.536
F 2.641 -1.134 -0.194
C 1.185 2.000 0.386
H 1.065 -1.125 1.784
C -1.145 -1.951 -1.115
H -4.840 -1.528 -1.655
H 0.125 2.159 0.152
C -3.529 0.691 -0.853
N -3.986 1.736 -0.655
C 0.545 1.486 2.735
H -0.505 1.628 2.479
C -2.973 -0.614 -1.096
H 0.176 0.594 -1.497
C -3.779 -1.662 -1.503
N -3.264 -2.882 -1.719
H 3.319 0.603 1.159
C -1.967 -3.026 -1.526
C 1.893 0.054 -2.567
N -1.649 -0.746 -0.902
S 0.561 -2.309 -0.930
H 3.086 1.713 2.328
H -1.540 -4.006 -1.695
N 2.382 -0.219 -3.577
C 1.235 0.397 -1.301
H 1.641 2.955 0.640
H -0.289 -0.285 1.002
C 1.314 -0.760 -0.296
H 0.938 2.437 3.098
N 2.735 0.841 1.951

### COc1ccc(B(O)O)cn1, C6H8BNO3

Vibrational wavenumbers, cm⁻¹: 57, 79, 130, 134, 196, 249, 268, 308, 403, 425, 426, 483, 509, 557, 570, 646, 670, 703, 782, 846, 853, 953, 975, 1004, 1008, 1041, 1066, 1138, 1147, 1185, 1208, 1289, 1325, 1334, 1374, 1398, 1422, 1476, 1494, 1510, 1543, 1608, 1651, 3057, 3136, 3168, 3182, 3190, 3216, 3881, 3887
Zero-point energy: 91.7 kcal/mol
Entropy at 298.15 K (vibrations below 60 cm^-1 counted as 60): 418.2 J/(mol K)
Rotational constants (GHz): 3.280, 0.567, 0.485

19
COc1ccc(B(O)O)cn1 C6H8BNO3
H 2.055 0.347 0.371
H 0.984 -3.759 2.402
H -2.686 -0.191 -0.630
C -0.991 -1.096 0.356
H 0.036 2.726 -2.588
C 0.378 -0.958 0.654
H 2.932 -2.493 2.208
C 1.003 0.184 0.173
H -1.478 3.666 -2.475
O -1.544 1.908 -1.515
O 0.468 -3.119 1.911
N 0.396 1.145 -0.544
C -1.639 -0.129 -0.377
O 2.490 -1.813 1.701
H -1.529 -1.967 0.705
C -0.888 0.977 -0.802
C -0.780 3.034 -1.938
B 1.158 -2.023 1.470
H -0.365 3.561 -1.082

### C[P@](CCCO)n1nc(N(O)CN)cc1CN, C9H20N5O2P

Vibrational wavenumbers, cm⁻¹: 22, 30, 49, 68, 85, 106, 114, 125, 128, 150, 176, 189, 205, 206, 237, 249, 270, 291, 318, 324, 329, 335, 349, 371, 422, 443, 490, 501, 547, 590, 632, 669, 689, 719, 730, 743, 800, 804, 855, 868, 878, 890, 894, 905, 940, 959, 994, 1027, 1032, 1056, 1073, 1074, 1112, 1114, 1134, 1174, 1179, 1182, 1196, 1209, 1279, 1287, 1289, 1317, 1319, 1332, 1362, 1391, 1392, 1393, 1409, 1416, 1448, 1460, 1463, 1477, 1478, 1493, 1500, 1503, 1512, 1527, 1603, 1664, 1681, 3001, 3005, 3026, 3030, 3034, 3054, 3078, 3087, 3092, 3094, 3124, 3138, 3150, 3282, 3474, 3508, 3567, 3596, 3827, 3853
Zero-point energy: 196.2 kcal/mol
Entropy at 298.15 K (vibrations below 60 cm^-1 counted as 60): 602.4 J/(mol K)
Rotational constants (GHz): 0.577, 0.284, 0.262

37
C[P@](CCCO)n1nc(N(O)CN)cc1CN C9H20N5O2P
N 0.993 -0.440 -0.001
H 0.890 1.878 3.115
H 0.049 1.513 4.630
H -2.004 1.694 -3.431
H 0.221 2.190 -0.625
H -1.567 -0.372 -4.360
H -1.465 0.144 -0.866
H 3.633 0.665 -0.967
H 2.965 1.975 -1.946
N 0.422 -0.096 3.411
H 1.555 -2.705 -1.423
C -1.409 1.051 -1.473
H -1.145 1.611 1.973
C 0.533 -0.527 2.079
N -1.174 1.753 2.975
H -0.645 -3.542 -2.191
C -2.000 0.775 -2.837
H 0.075 -2.717 2.130
C 0.377 -1.840 1.589
H -1.938 1.202 3.343
P 1.318 0.269 -1.553
O -1.210 -0.219 -3.484
H -0.127 -1.273 4.785
N 0.883 0.326 1.130
O -0.597 -0.880 4.046
H 2.573 1.876 -0.209
H -0.582 -1.921 -2.205
C 0.027 1.583 -1.509
C 2.761 1.300 -1.114
C 0.674 -1.745 0.251
H 0.685 -3.760 -0.311
H -2.050 1.790 -0.988
H -3.031 0.430 -2.729
C 0.069 1.322 3.560
N -0.588 -2.730 -1.591
H 0.180 2.214 -2.390
C 0.650 -2.794 -0.812